Distorted molecules, computed positions (Å) and forces (eV/Å, ±0.009). Atoms in the order of the SMILES, hydrogens last

C=NC(=O)Cc1cccs1

Energy above the relaxed shape: 1.431 eV

atom x y z Fx Fy Fz
C1 2.243 1.122 -0.242 -6.526 2.635 4.236
N2 1.393 1.537 -1.093 -0.246 -0.189 -0.587
C3 0.078 1.979 -0.716 2.024 -0.935 1.542
O4 -0.108 3.002 -0.141 0.336 2.115 0.285
C5 -1.016 1.031 -0.839 -1.435 -0.807 -4.092
C6 -0.849 -0.166 -0.003 0.129 -2.695 -2.196
C7 -0.545 -1.497 -0.484 -0.875 3.306 4.180
C8 -0.477 -2.338 0.670 1.820 -3.055 -3.491
C9 -0.729 -1.765 1.828 -0.441 0.136 2.962
S10 -1.123 -0.093 1.662 0.273 -0.595 0.492
H11 1.978 1.224 0.939 0.572 -0.647 -2.557
H12 3.181 0.976 -0.452 4.986 -1.258 -1.593
H13 -1.960 1.574 -0.712 0.303 -0.143 0.396
H14 -1.040 0.749 -1.979 0.025 -0.029 1.987
H15 -0.334 -1.784 -1.455 0.272 -0.251 -1.700
H16 -0.055 -3.394 0.499 -1.044 1.589 0.779
H17 -0.677 -2.300 2.795 -0.173 0.823 -0.642

Bond to hydrogen, length, relaxed length, force on H away from its neighbour:
C1–H11 1.215 1.090 -2.665
C1–H12 0.972 1.085 5.343
C5–H13 1.096 1.089 -0.286
C5–H14 1.175 1.088 -1.922
C7–H15 1.034 1.080 1.721
C8–H16 1.150 1.079 -1.958
C9–H17 1.106 1.077 -0.967

N#CCCSSCC(N)=O

Energy above the relaxed shape: 0.514 eV

atom x y z Fx Fy Fz
N1 0.167 2.377 0.678 -2.966 -2.627 1.093
C2 -0.679 1.586 0.983 3.828 3.243 -1.418
C3 -1.611 0.546 1.287 -2.956 0.711 -0.134
C4 -1.026 -0.619 1.999 0.341 -0.145 2.238
S5 0.358 -1.380 1.158 0.389 -0.367 0.385
S6 -0.418 -1.937 -0.616 -0.012 0.135 -0.208
C7 0.103 -0.538 -1.666 -1.020 -2.525 -1.748
C8 1.588 -0.485 -1.805 -1.599 3.784 1.959
N9 2.079 0.674 -1.270 2.551 -0.183 -0.282
O10 2.248 -1.269 -2.366 1.909 -2.787 -1.701
H11 -2.113 0.224 0.336 0.522 0.203 0.720
H12 -2.449 1.021 1.906 1.024 -0.695 -0.704
H13 -1.819 -1.336 2.244 0.229 0.010 -0.306
H14 -0.615 -0.294 3.017 -0.326 -0.372 -1.357
H15 -0.385 0.341 -1.369 -0.333 1.265 0.468
H16 -0.312 -0.851 -2.666 0.384 0.380 0.827
H17 1.599 1.313 -0.671 -0.497 -0.009 0.189
H18 3.119 0.740 -1.269 -1.466 -0.020 -0.019

Bond to hydrogen, length, relaxed length, force on H away from its neighbour:
C3–H11 1.123 1.090 -0.902
C3–H12 1.145 1.091 -1.418
C4–H13 1.097 1.088 -0.240
C4–H14 1.145 1.091 -1.429
C7–H15 1.048 1.087 1.348
C7–H16 1.127 1.090 -0.981
N9–H17 0.999 1.005 0.346
N9–H18 1.042 1.005 -1.464

CO[C@H](Cl)CCOc1ccccc1

Energy above the relaxed shape: 11.819 eV

atom x y z Fx Fy Fz
C1 2.800 0.111 2.557 -2.003 2.388 -9.187
O2 1.590 -0.405 2.489 -4.489 1.362 1.082
C3 0.563 0.661 2.672 -1.053 -1.524 -3.989
Cl4 0.527 1.280 4.339 0.022 -0.082 -0.981
C5 -0.844 0.022 2.182 12.739 -12.030 0.761
C6 -0.815 -0.567 0.818 -3.347 -11.555 11.053
O7 -0.712 0.301 0.033 0.762 12.674 -4.957
C8 -0.791 0.230 -1.219 -0.365 -5.502 -7.628
C9 -0.893 -1.216 -1.681 0.259 5.264 -7.669
C10 -0.955 -1.398 -3.263 0.623 6.909 8.293
C11 -0.880 -0.268 -4.041 -0.276 -7.984 -7.373
C12 -0.563 0.880 -3.653 -0.292 9.004 6.064
C13 -0.726 1.244 -2.240 1.490 0.531 2.969
H14 3.476 -0.525 2.257 3.468 -3.786 -1.261
H15 3.105 0.636 3.260 1.959 4.545 7.072
H16 2.927 1.033 1.499 -0.211 -2.123 2.655
H17 0.613 1.460 1.768 1.158 -1.020 2.639
H18 -1.416 0.522 2.559 -12.133 10.717 5.528
H19 -1.024 -0.862 3.193 0.726 1.569 -3.286
H20 0.038 -1.281 0.908 -0.712 -0.246 -0.864
H21 -2.031 -1.339 0.902 3.152 1.944 -0.936
H22 -1.148 -2.060 -1.198 -0.378 -2.355 2.251
H23 -1.065 -2.298 -3.529 -0.917 -6.523 -2.519
H24 -0.852 -0.456 -5.264 -0.239 0.398 3.176
H25 -0.517 1.794 -4.212 0.297 -0.192 -0.905
H26 -0.597 2.327 -1.719 -0.241 -2.383 -1.990

Bond to hydrogen, length, relaxed length, force on H away from its neighbour:
C1–H14 0.975 1.086 5.260
C1–H15 0.929 1.090 8.564
C1–H16 1.409 1.092 -3.402
C3–H17 1.208 1.089 -2.603
C5–H18 0.848 1.088 16.958
C5–H19 1.355 1.090 -3.572
C6–H20 1.116 1.092 -0.456
C6–H21 1.443 1.093 -3.751
C9–H22 1.005 1.079 3.154
C10–H23 0.945 1.081 7.029
C11–H24 1.238 1.080 -3.204
C12–H25 1.072 1.082 0.321
C13–H26 1.209 1.080 -3.019

CC(=O)Oc1ccc(C(F)F)o1

Energy above the relaxed shape: 1.091 eV

atom x y z Fx Fy Fz
C1 -2.171 -2.515 1.710 -0.133 1.178 1.670
C2 -1.871 -1.264 0.909 -7.168 0.150 -1.387
O3 -2.763 -0.578 0.367 1.660 -1.248 1.395
O4 -0.655 -1.034 0.733 5.067 -0.861 0.950
C5 -0.153 -0.025 0.062 -1.163 3.645 -3.260
C6 -0.706 0.999 -0.774 0.786 -2.632 2.694
C7 0.364 1.723 -1.223 3.166 1.142 -1.023
C8 1.544 1.096 -0.791 -3.131 0.831 0.128
C9 2.962 1.427 -0.936 1.956 -0.314 3.101
F10 3.167 2.634 -1.518 -0.413 -0.603 -0.159
F11 3.576 0.450 -1.634 0.357 -0.062 -0.876
O12 1.167 0.039 0.035 1.411 0.019 -0.229
H13 -3.283 -2.577 1.897 1.453 -0.132 -0.468
H14 -1.714 -3.386 1.260 -0.236 -0.172 -0.236
H15 -1.646 -2.379 2.701 -0.612 -0.260 -0.867
H16 -1.708 1.229 -0.863 -1.689 0.146 -0.223
H17 0.340 2.655 -1.831 0.040 -1.076 0.565
H18 3.550 1.423 0.089 -1.354 0.251 -1.777

Bond to hydrogen, length, relaxed length, force on H away from its neighbour:
C1–H13 1.129 1.082 -1.501
C1–H14 1.082 1.089 0.137
C1–H15 1.130 1.087 -1.076
C6–H16 1.032 1.071 1.692
C7–H17 1.113 1.074 -1.210
C9–H18 1.182 1.089 -2.216

CC#Cc1ccc([S@](C)=O)o1

Energy above the relaxed shape: 8.439 eV

atom x y z Fx Fy Fz
C1 0.639 -4.432 0.878 -0.487 4.233 1.495
C2 0.400 -3.059 0.406 1.001 8.880 -4.607
C3 0.457 -1.786 -0.142 -0.075 -12.072 5.305
C4 0.467 -0.521 -0.554 0.916 -1.290 3.279
C5 0.675 -0.006 -1.739 -0.386 -7.180 -8.086
C6 0.401 1.241 -1.653 -0.669 9.605 -3.223
C7 0.264 1.477 -0.368 -1.516 10.664 1.170
S8 0.054 3.226 0.564 1.447 -16.638 17.852
C9 -1.482 2.818 1.278 -2.985 8.780 -4.893
O10 0.213 3.935 -0.456 1.010 15.529 -19.213
O11 0.359 0.568 0.406 0.071 -8.407 2.616
H12 1.596 -4.727 1.052 3.313 0.037 0.328
H13 0.314 -5.126 0.253 -2.460 -2.935 -2.381
H14 0.220 -4.334 1.840 -1.094 -1.114 1.207
H15 0.581 -0.604 -2.970 0.717 1.510 4.469
H16 0.340 2.087 -2.390 0.216 -1.322 0.700
H17 -1.793 3.639 2.005 0.426 -0.500 -1.157
H18 -1.492 2.073 1.827 0.679 -7.639 4.672
H19 -2.231 2.761 0.473 -0.124 -0.140 0.465

Bond to hydrogen, length, relaxed length, force on H away from its neighbour:
C1–H12 1.016 1.089 3.165
C1–H13 0.989 1.087 4.373
C1–H14 1.054 1.089 1.433
C5–H15 1.372 1.075 -4.718
C6–H16 1.124 1.075 -1.466
C9–H17 1.140 1.087 -1.214
C9–H18 0.925 1.088 8.913
C9–H19 1.101 1.088 -0.248

C=CCC(=O)C[C@H]1CO1

Energy above the relaxed shape: 9.881 eV

atom x y z Fx Fy Fz
C1 1.467 -0.146 -2.337 -6.631 1.504 -12.010
C2 1.920 -0.175 -1.216 4.292 -2.551 9.795
C3 1.319 -1.045 -0.137 -4.361 -0.115 2.005
C4 0.623 0.187 1.234 15.037 -8.022 1.729
O5 1.686 0.215 2.138 -6.930 0.954 -3.430
C6 -0.190 0.977 0.611 -5.106 4.142 13.026
C7 -1.555 0.037 1.349 -2.515 3.017 -13.971
C8 -2.867 0.420 0.690 6.583 -2.385 -1.794
O9 -2.045 -0.989 0.202 -0.540 3.926 4.001
H10 0.319 -0.539 -2.548 3.116 0.676 0.501
H11 1.877 0.426 -3.299 -0.589 -1.278 2.425
H12 2.927 0.147 -0.942 -0.300 0.366 -0.221
H13 1.827 -1.799 0.425 1.678 0.508 0.370
H14 0.394 -1.733 -0.319 1.081 1.859 -0.960
H15 -0.249 1.137 -0.296 -0.690 1.267 -8.656
H16 0.043 1.931 1.475 -1.565 -1.219 -2.809
H17 -1.434 -0.102 2.256 1.028 -2.258 8.428
H18 -2.835 1.055 -0.152 0.211 0.722 -0.529
H19 -3.760 0.289 1.085 -3.800 -1.112 2.098

Bond to hydrogen, length, relaxed length, force on H away from its neighbour:
C1–H10 1.232 1.083 -3.206
C1–H11 1.192 1.080 -2.773
C2–H12 1.092 1.084 -0.224
C3–H13 1.069 1.089 0.634
C3–H14 1.167 1.090 -1.803
C6–H15 0.923 1.089 8.771
C6–H16 1.308 1.089 -3.023
C7–H17 0.926 1.084 8.733
C8–H18 1.055 1.083 0.863
C8–H19 0.985 1.082 4.433